Computed acidities (isolated molecules, 298.15 K, from a machine-learned potential, ±2 kJ/mol)

C#CCc1ccc(Cl)cc1:

| ion formed | atom | deprotonation enthalpy (kJ/mol) |
| --- | --- | --- |
| [C-]#CCc1ccc(Cl)cc1 | C | 1555.6 |

OOC1CC(F)CO1:

| ion formed | atom | deprotonation enthalpy (kJ/mol) |
| --- | --- | --- |
| [O-]OC1CC(F)CO1 | O | 1502.3 |

CCOC(=O)c1cccc(C(N)=O)c1:

| ion formed | atom | deprotonation enthalpy (kJ/mol) |
| --- | --- | --- |
| CCOC(=O)c1cccc(C([NH-])=O)c1 | N | 1466.1 |